# Electron affinities of radicals, computed (isolated molecules, 298.15 K, machine-learned potential, ±2 kJ/mol)

radical	anion	electron affinity (kJ/mol)
C[N]CC(C)(C)C	C[N-]CC(C)(C)C	76.1
OC1CCCC(O)[N]1	OC1CCCC(O)[N-]1	151.9
[NH]c1ccc2nc(C(F)(F)F)[nH]c2c1	[NH-]c1ccc2nc(C(F)(F)F)[nH]c2c1	195.6
[O]CC=CCS	[O-]CC=CCS	210.9
[O]C1CCCC(O)N1	[O-]C1CCCC(O)N1	211.1
[CH2]C(=O)Oc1ccc2cc(C(N)=O)oc2c1	[CH2-]C(=O)Oc1ccc2cc(C(N)=O)oc2c1	237.1
OCC=CC[S]	OCC=CC[S-]	240.4
CN(C)CNC(=O)[CH]C(N)=O	CN(C)CNC(=O)[CH-]C(N)=O	254.2
[C]#CCC(C)(C)C(C)C	[C-]#CCC(C)(C)C(C)C	287.3
[C]#CC1COC(C=C)C1	[C-]#CC1COC(C=C)C1	302.9
Nc1ccc2c(c1)[N]C(C(F)(F)F)=N2	Nc1ccc2nc(C(F)(F)F)[n-]c2c1	305.3
CC(=O)Oc1ccc2cc(C([NH])=O)oc2c1	CC(=O)Oc1ccc2cc(C([NH-])=O)oc2c1	317.6
CN(C)C[N]C(=O)CC(N)=O	CN(C)C[N-]C(=O)CC(N)=O	324.6
CC#COC(=O)[CH]C(=O)O	CC#COC(=O)[CH-]C(=O)O	342.1
CN(C)CNC(=O)CC([NH])=O	CN(C)CNC(=O)CC([NH-])=O	346.4
CC#COC(=O)CC([O])=O	CC#COC(=O)CC(=O)[O-]	390.3